## Conformers of C[C@@H](CO)[C@@H]1OCCCS1, computed (isolated molecules, atoms numbered as in the SMILES, hydrogens last, from a machine-learned potential, ±0.1 kcal/mol)

| conformer | shape | relative energy (kcal/mol) |
| --- | --- | --- |
| 1 | C1-C2-C3-O4 -162°; C2-C3-O4-H17 -51°; C1-C2-C5-O6 -173°; C2 on C5 equatorial; hydrogen bond O4-H···O6 1.96 Å | 0.00 |
| 2 | C1-C2-C3-O4 -167°; C2-C3-O4-H17 -63°; C1-C2-C5-O6 -70°; C2 on C5 equatorial | 0.76 |
| 3 | C1-C2-C3-O4 61°; C2-C3-O4-H17 -70°; C1-C2-C5-O6 177°; C2 on C5 equatorial | 1.53 |
| 4 | C1-C2-C3-O4 -61°; C2-C3-O4-H17 -74°; C1-C2-C5-O6 178°; C2 on C5 equatorial | 2.14 |
| 5 | C1-C2-C3-O4 -63°; C2-C3-O4-H17 -72°; C1-C2-C5-O6 -69°; C2 on C5 equatorial | 2.15 |